## Isomers (calculated, gas phase, 298.15 K, ±0.2 kcal/mol)

### C13H21BrN2O6S

isomer,relative enthalpy (kcal/mol)
CC(=O)N(/C=C\C1(S(C)(=O)=O)COCOC1)[C@@]1(Br)CCN[C@@H]1O,4.2
CC(=O)N(/C=C\C1(S(C)(=O)=O)COCOC1)[C@@]1(Br)CCN[C@H]1O,2.5
CC(=O)N(/C=C/C1(S(C)(=O)=O)COCOC1)[C@@]1(Br)CCN[C@H]1O,0.0
CC(=O)N(/C=C/C1(S(C)(=O)=O)COCOC1)[C@@]1(Br)CCN[C@@H]1O,1.2

### C4H6ClNO

isomer,relative enthalpy (kcal/mol)
C/N=C(/C=O)CCl,0.0
C/N=C(\C=O)CCl,4.3